**Calculated electron affinities of radicals (isolated molecules, 298.15 K, from a machine-learned potential, ±2 kJ/mol)**

radical: anion, electron affinity (kJ/mol)
CN(C)[CH]C(=O)Oc1ccccc1: CN(C)[CH-]C(=O)Oc1ccccc1, 146.1
CO[CH]C(=O)Oc1ccccc1: CO[CH-]C(=O)Oc1ccccc1, 173.6
CC(C)(C)[CH]C(=O)Oc1ccccc1: CC(C)(C)[CH-]C(=O)Oc1ccccc1, 205.9
CC#C[CH]C(=O)Oc1ccccc1: CC#C[CH-]C(=O)Oc1ccccc1, 208.2
[CH2]C(=O)OCC(=O)Oc1ccccc1: [CH2-]C(=O)OCC(=O)Oc1ccccc1, 213.5
CC(=O)[CH]CC(=O)Oc1ccccc1: CC(=O)[CH-]CC(=O)Oc1ccccc1, 216.3
CC(=O)O[CH]C(=O)Oc1ccccc1: CC(=O)O[CH-]C(=O)Oc1ccccc1, 217.6
[CH2]C(=O)CCC(=O)Oc1ccccc1: [CH2-]C(=O)CCC(=O)Oc1ccccc1, 217.7
CP(C)[CH]C(=O)Oc1ccccc1: CP(C)[CH-]C(=O)Oc1ccccc1, 226.0
CC(=O)C[CH]C(=O)Oc1ccccc1: CC(=O)C[CH-]C(=O)Oc1ccccc1, 235.7
[O]CC(CO)c1ccccc1: [O-]CC(CO)c1ccccc1, 267.1